## Computed bond strengths (isolated molecules, 298.15 K, machine-learned potential, ±0.5 kcal/mol)

### C#CCC(C=O)C=Cc1ccco1

bond,radicals formed,bond dissociation enthalpy (kcal/mol)
C-C,C#C[CH2] + O=C[CH]C=Cc1ccco1,53.0
C-C,C#CC[CH]C=Cc1ccco1 + [CH]=O,63.3
C-H,C#CC[C](C=O)C=Cc1ccco1 + [H],75.1
C-H,C#C[CH]C(C=O)C=Cc1ccco1 + [H],89.9
C-H,C#CCC([C]=O)C=Cc1ccco1 + [H],90.2
C-C,C#CC[CH]C=O + [CH]=Cc1ccco1,93.9
C-H,C#CCC(C=O)C=[C]c1ccco1 + [H],104.9
C-H,C#CCC([C]=Cc1ccco1)C=O + [H],110.4
C-H,C#CCC(C=O)C=Cc1cc[c]o1 + [H],119.9
C-H,C#CCC(C=O)C=Cc1c[c]co1 + [H],120.1
C-H,C#CCC(C=O)C=Cc1[c]cco1 + [H],120.1
C-C,[C]#C + [CH2]C(C=O)C=Cc1ccco1,125.4
C-C,[CH]=CC(C=O)CC#C + [c]1ccco1,127.4
C-H,[C]#CCC(C=O)C=Cc1ccco1 + [H],133.3

### C=C(C)C(C=O)C=CCC(=O)O

bond,radicals formed,bond dissociation enthalpy (kcal/mol)
C-C,C=C(C)[CH]C=CCC(=O)O + [CH]=O,61.4
C-H,C=C(C)[C](C=O)C=CCC(=O)O + [H],77.0
C-C,C=[C]C + O=C[CH]C=CCC(=O)O,77.3
C-C,[CH2]C=CC(C=O)C(=C)C + O=[C]O,78.0
C-H,C=C(C)C(C=O)C=C[CH]C(=O)O + [H],81.6
C-C,C=C(C)[CH]C=O + [CH]=CCC(=O)O,82.1
C-H,[CH2]C(=C)C(C=O)C=CCC(=O)O + [H],89.0
C-H,C=C(C)C([C]=O)C=CCC(=O)O + [H],89.7
C-C,[CH]=CC(C=O)C(=C)C + [CH2]C(=O)O,97.6
C-C,C=[C]C(C=O)C=CCC(=O)O + [CH3],100.9
C-H,C=C(C)C([C]=CCC(=O)O)C=O + [H],109.1
C-O,C=C(C)C(C=O)C=CC[C]=O + [OH],109.3
O-H,C=C(C)C(C=O)C=CCC([O])=O + [H],109.6
C-H,C=C(C)C(C=O)C=[C]CC(=O)O + [H],109.8
C-H,[CH]=C(C)C(C=O)C=CCC(=O)O + [H],111.7

### C=C(C)C(C=O)C=CNC(C)=O

bond,radicals formed,bond dissociation enthalpy (kcal/mol)
C-C,C=C(C)[CH]C=CNC(C)=O + [CH]=O,59.4
C-C,C=[C]C + CC(=O)NC=C[CH]C=O,71.0
C-H,C=C(C)[C](C=O)C=CNC(C)=O + [H],75.5
C-N,C=C(C)C(C=O)C=C[NH] + C[C]=O,82.8
C-C,C=C(C)[CH]C=O + [CH]=CNC(C)=O,84.6
C-H,[CH2]C(=C)C(C=O)C=CNC(C)=O + [H],88.0
C-H,C=C(C)C([C]=O)C=CNC(C)=O + [H],90.1
C-C,C=C(C)C(C=O)C=CN[C]=O + [CH3],90.2
N-H,C=C(C)C(C=O)C=C[N]C(C)=O + [H],95.6
C-H,[CH2]C(=O)NC=CC(C=O)C(=C)C + [H],97.8
C-C,C=[C]C(C=O)C=CNC(C)=O + [CH3],100.2
C-H,C=C(C)C([C]=CNC(C)=O)C=O + [H],111.6
C-H,C=C(C)C(C=O)C=[C]NC(C)=O + [H],112.0
C-H,[CH]=C(C)C(C=O)C=CNC(C)=O + [H],112.1
C-N,[CH]=CC(C=O)C(=C)C + CC([NH])=O,112.6